# Computed isomers of C14H14N2 (gas phase, 298.15 K, ±0.3 kcal/mol)

isomer                     enthalpy above the lowest of these (kcal/mol)
C(/Cc1ccccc1)=N/Cc1ccncc1  2.8
C(/Cc1ccccc1)=N\Cc1ccncc1  0.0